Calculated enthalpies of homolysis (gas phase, 298.15 K, from a machine-learned potential, ±0.5 kcal/mol)

CCCNC(=O)NCS(C)(=O)=O:

{"bond": "N-H", "radicals_formed": "CCCNC(=O)[N]CS(C)(=O)=O + [H]", "enthalpy_of_homolysis_kcal_per_mol": 104.8}
{"bond": "C-H", "radicals_formed": "[CH2]S(=O)(=O)CNC(=O)NCCC + [H]", "enthalpy_of_homolysis_kcal_per_mol": 104.1}
{"bond": "N-H", "radicals_formed": "CCC[N]C(=O)NCS(C)(=O)=O + [H]", "enthalpy_of_homolysis_kcal_per_mol": 103.3}
{"bond": "C-H", "radicals_formed": "[CH2]CCNC(=O)NCS(C)(=O)=O + [H]", "enthalpy_of_homolysis_kcal_per_mol": 101.4}
{"bond": "C-H", "radicals_formed": "C[CH]CNC(=O)NCS(C)(=O)=O + [H]", "enthalpy_of_homolysis_kcal_per_mol": 98.9}
{"bond": "C-N", "radicals_formed": "CCC[NH] + CS(=O)(=O)CN[C]=O", "enthalpy_of_homolysis_kcal_per_mol": 96.9}
{"bond": "C-N", "radicals_formed": "CCCN[C]=O + CS(=O)(=O)C[NH]", "enthalpy_of_homolysis_kcal_per_mol": 96.2}
{"bond": "C-N", "radicals_formed": "CCCNC([NH])=O + [CH2]S(C)(=O)=O", "enthalpy_of_homolysis_kcal_per_mol": 94.8}
{"bond": "C-H", "radicals_formed": "CC[CH]NC(=O)NCS(C)(=O)=O + [H]", "enthalpy_of_homolysis_kcal_per_mol": 93.8}
{"bond": "C-H", "radicals_formed": "CCCNC(=O)N[CH]S(C)(=O)=O + [H]", "enthalpy_of_homolysis_kcal_per_mol": 93.0}
{"bond": "C-N", "radicals_formed": "[CH2]CC + CS(=O)(=O)CNC([NH])=O", "enthalpy_of_homolysis_kcal_per_mol": 92.8}
{"bond": "C-C", "radicals_formed": "[CH3] + [CH2]CNC(=O)NCS(C)(=O)=O", "enthalpy_of_homolysis_kcal_per_mol": 90.2}
{"bond": "C-C", "radicals_formed": "[CH2]C + [CH2]NC(=O)NCS(C)(=O)=O", "enthalpy_of_homolysis_kcal_per_mol": 83.6}
{"bond": "C-S", "radicals_formed": "CCCNC(=O)NC[S](=O)=O + [CH3]", "enthalpy_of_homolysis_kcal_per_mol": 71.5}
{"bond": "C-S", "radicals_formed": "[CH2]NC(=O)NCCC + C[S](=O)=O", "enthalpy_of_homolysis_kcal_per_mol": 67.3}

CC#CC(=O)C(=O)SC:

{"bond": "C-C", "radicals_formed": "[CH3] + [C]#CC(=O)C(=O)SC", "enthalpy_of_homolysis_kcal_per_mol": 127.9}
{"bond": "C-C", "radicals_formed": "[C]#CC + CSC(=O)[C]=O", "enthalpy_of_homolysis_kcal_per_mol": 116.7}
{"bond": "C-H", "radicals_formed": "[CH2]SC(=O)C(=O)C#CC + [H]", "enthalpy_of_homolysis_kcal_per_mol": 95.3}
{"bond": "C-H", "radicals_formed": "[CH2]C#CC(=O)C(=O)SC + [H]", "enthalpy_of_homolysis_kcal_per_mol": 90.0}
{"bond": "C-S", "radicals_formed": "CC#CC(=O)C(=O)[S] + [CH3]", "enthalpy_of_homolysis_kcal_per_mol": 77.4}
{"bond": "C-S", "radicals_formed": "CC#CC(=O)[C]=O + C[S]", "enthalpy_of_homolysis_kcal_per_mol": 74.0}
{"bond": "C-C", "radicals_formed": "CC#C[C]=O + CS[C]=O", "enthalpy_of_homolysis_kcal_per_mol": 69.6}

CC(=O)CC(N)CN(C)C:

{"bond": "N-H", "radicals_formed": "CC(=O)CC([NH])CN(C)C + [H]", "enthalpy_of_homolysis_kcal_per_mol": 101.7}
{"bond": "C-H", "radicals_formed": "[CH2]C(=O)CC(N)CN(C)C + [H]", "enthalpy_of_homolysis_kcal_per_mol": 97.5}
{"bond": "C-H", "radicals_formed": "CC(=O)[CH]C(N)CN(C)C + [H]", "enthalpy_of_homolysis_kcal_per_mol": 94.8}
{"bond": "C-H", "radicals_formed": "CC(=O)CC(N)[CH]N(C)C + [H]", "enthalpy_of_homolysis_kcal_per_mol": 94.3}
{"bond": "C-H", "radicals_formed": "[CH2]N(C)CC(N)CC(C)=O + [H]", "enthalpy_of_homolysis_kcal_per_mol": 93.4}
{"bond": "C-H", "radicals_formed": "CC(=O)C[C](N)CN(C)C + [H]", "enthalpy_of_homolysis_kcal_per_mol": 90.0}
{"bond": "C-N", "radicals_formed": "CC(=O)C[CH]CN(C)C + [NH2]", "enthalpy_of_homolysis_kcal_per_mol": 87.6}
{"bond": "C-C", "radicals_formed": "C[C]=O + [CH2]C(N)CN(C)C", "enthalpy_of_homolysis_kcal_per_mol": 85.6}
{"bond": "C-C", "radicals_formed": "[CH3] + CN(C)CC(N)C[C]=O", "enthalpy_of_homolysis_kcal_per_mol": 85.1}
{"bond": "C-N", "radicals_formed": "[CH2]C(N)CC(C)=O + C[N]C", "enthalpy_of_homolysis_kcal_per_mol": 81.1}
{"bond": "C-N", "radicals_formed": "C[N]CC(N)CC(C)=O + [CH3]", "enthalpy_of_homolysis_kcal_per_mol": 78.3}
{"bond": "C-C", "radicals_formed": "[CH2]C(C)=O + CN(C)C[CH]N", "enthalpy_of_homolysis_kcal_per_mol": 77.7}
{"bond": "C-C", "radicals_formed": "CC(=O)C[CH]N + [CH2]N(C)C", "enthalpy_of_homolysis_kcal_per_mol": 75.8}

ClCC=CBr:

{"bond": "C-H", "radicals_formed": "ClCC=[C]Br + [H]", "enthalpy_of_homolysis_kcal_per_mol": 108.9}
{"bond": "C-H", "radicals_formed": "ClC[C]=CBr + [H]", "enthalpy_of_homolysis_kcal_per_mol": 108.8}
{"bond": "C-C", "radicals_formed": "[CH2]Cl + [CH]=CBr", "enthalpy_of_homolysis_kcal_per_mol": 97.8}
{"bond": "C-H", "radicals_formed": "Cl[CH]C=CBr + [H]", "enthalpy_of_homolysis_kcal_per_mol": 83.4}
{"bond": "C-Br", "radicals_formed": "[CH]=CCCl + [Br]", "enthalpy_of_homolysis_kcal_per_mol": 80.4}
{"bond": "C-Cl", "radicals_formed": "[Cl] + [CH2]C=CBr", "enthalpy_of_homolysis_kcal_per_mol": 67.5}

CC(C)(C)c1ccc(C2CC2)cn1:

{"bond": "C-C", "radicals_formed": "CC(C)(C)c1cc[c]cn1 + [CH]1CC1", "enthalpy_of_homolysis_kcal_per_mol": 113.5}
{"bond": "C-H", "radicals_formed": "CC(C)(C)c1[c]cc(C2CC2)cn1 + [H]", "enthalpy_of_homolysis_kcal_per_mol": 111.5}
{"bond": "C-H", "radicals_formed": "CC(C)(C)c1c[c]c(C2CC2)cn1 + [H]", "enthalpy_of_homolysis_kcal_per_mol": 111.1}
{"bond": "C-H", "radicals_formed": "CC(C)(C)c1ccc(C2[CH]C2)cn1 + [H]", "enthalpy_of_homolysis_kcal_per_mol": 108.3}
{"bond": "C-H", "radicals_formed": "CC(C)(C)c1ccc(C2CC2)[c]n1 + [H]", "enthalpy_of_homolysis_kcal_per_mol": 106.3}
{"bond": "C-H", "radicals_formed": "[CH2]C(C)(C)c1ccc(C2CC2)cn1 + [H]", "enthalpy_of_homolysis_kcal_per_mol": 102.2}
{"bond": "C-H", "radicals_formed": "CC(C)(C)c1ccc([C]2CC2)cn1 + [H]", "enthalpy_of_homolysis_kcal_per_mol": 97.9}
{"bond": "C-C", "radicals_formed": "C[C](C)C + [c]1ccc(C2CC2)cn1", "enthalpy_of_homolysis_kcal_per_mol": 96.2}
{"bond": "C-C", "radicals_formed": "[CH3] + C[C](C)c1ccc(C2CC2)cn1", "enthalpy_of_homolysis_kcal_per_mol": 76.0}

C=CC=CC(=O)CC(C)=O:

{"bond": "C-C", "radicals_formed": "[CH]=C + [CH]=CC(=O)CC(C)=O", "enthalpy_of_homolysis_kcal_per_mol": 117.1}
{"bond": "C-H", "radicals_formed": "C=CC=[C]C(=O)CC(C)=O + [H]", "enthalpy_of_homolysis_kcal_per_mol": 112.5}
{"bond": "C-H", "radicals_formed": "[CH]=CC=CC(=O)CC(C)=O + [H]", "enthalpy_of_homolysis_kcal_per_mol": 112.3}
{"bond": "C-H", "radicals_formed": "C=C[C]=CC(=O)CC(C)=O + [H]", "enthalpy_of_homolysis_kcal_per_mol": 101.8}
{"bond": "C-C", "radicals_formed": "[CH]=CC=C + CC(=O)C[C]=O", "enthalpy_of_homolysis_kcal_per_mol": 99.0}
{"bond": "C-H", "radicals_formed": "C=[C]C=CC(=O)CC(C)=O + [H]", "enthalpy_of_homolysis_kcal_per_mol": 97.9}
{"bond": "C-H", "radicals_formed": "[CH2]C(=O)CC(=O)C=CC=C + [H]", "enthalpy_of_homolysis_kcal_per_mol": 96.0}
{"bond": "C-H", "radicals_formed": "C=CC=CC(=O)[CH]C(C)=O + [H]", "enthalpy_of_homolysis_kcal_per_mol": 91.9}
{"bond": "C-C", "radicals_formed": "C=CC=CC(=O)C[C]=O + [CH3]", "enthalpy_of_homolysis_kcal_per_mol": 86.3}
{"bond": "C-C", "radicals_formed": "C=CC=C[C]=O + [CH2]C(C)=O", "enthalpy_of_homolysis_kcal_per_mol": 77.7}
{"bond": "C-C", "radicals_formed": "[CH2]C(=O)C=CC=C + C[C]=O", "enthalpy_of_homolysis_kcal_per_mol": 77.4}

CC(C)(C)c1cccc(C(=O)O)c1:

{"bond": "C-H", "radicals_formed": "CC(C)(C)c1cc[c]c(C(=O)O)c1 + [H]", "enthalpy_of_homolysis_kcal_per_mol": 114.1}
{"bond": "C-H", "radicals_formed": "CC(C)(C)c1c[c]cc(C(=O)O)c1 + [H]", "enthalpy_of_homolysis_kcal_per_mol": 112.7}
{"bond": "C-H", "radicals_formed": "CC(C)(C)c1[c]c(C(=O)O)ccc1 + [H]", "enthalpy_of_homolysis_kcal_per_mol": 112.5}
{"bond": "C-H", "radicals_formed": "CC(C)(C)c1[c]ccc(C(=O)O)c1 + [H]", "enthalpy_of_homolysis_kcal_per_mol": 111.5}
{"bond": "C-O", "radicals_formed": "CC(C)(C)c1cccc([C]=O)c1 + [OH]", "enthalpy_of_homolysis_kcal_per_mol": 109.6}
{"bond": "O-H", "radicals_formed": "CC(C)(C)c1cccc(C([O])=O)c1 + [H]", "enthalpy_of_homolysis_kcal_per_mol": 109.2}
{"bond": "C-C", "radicals_formed": "CC(C)(C)c1c[c]ccc1 + O=[C]O", "enthalpy_of_homolysis_kcal_per_mol": 107.0}
{"bond": "C-H", "radicals_formed": "[CH2]C(C)(C)c1cccc(C(=O)O)c1 + [H]", "enthalpy_of_homolysis_kcal_per_mol": 102.5}
{"bond": "C-C", "radicals_formed": "C[C](C)C + O=C(O)c1c[c]ccc1", "enthalpy_of_homolysis_kcal_per_mol": 99.1}
{"bond": "C-C", "radicals_formed": "[CH3] + C[C](C)c1cccc(C(=O)O)c1", "enthalpy_of_homolysis_kcal_per_mol": 76.1}

N#Cc1ccc(CC(=O)NCC(N)=O)cc1:

{"bond": "C-C", "radicals_formed": "[C]#N + NC(=O)CNC(=O)Cc1cc[c]cc1", "enthalpy_of_homolysis_kcal_per_mol": 132.3}
{"bond": "C-H", "radicals_formed": "N#Cc1[c]cc(CC(=O)NCC(N)=O)cc1 + [H]", "enthalpy_of_homolysis_kcal_per_mol": 114.1}
{"bond": "N-H", "radicals_formed": "N#Cc1ccc(CC(=O)NCC([NH])=O)cc1 + [H]", "enthalpy_of_homolysis_kcal_per_mol": 113.3}
{"bond": "C-H", "radicals_formed": "N#Cc1c[c]c(CC(=O)NCC(N)=O)cc1 + [H]", "enthalpy_of_homolysis_kcal_per_mol": 113.2}
{"bond": "N-H", "radicals_formed": "N#Cc1ccc(CC(=O)[N]CC(N)=O)cc1 + [H]", "enthalpy_of_homolysis_kcal_per_mol": 108.7}
{"bond": "C-N", "radicals_formed": "N#Cc1ccc(CC(=O)NC[C]=O)cc1 + [NH2]", "enthalpy_of_homolysis_kcal_per_mol": 100.5}
{"bond": "C-C", "radicals_formed": "N#Cc1cc[c]cc1 + [CH2]C(=O)NCC(N)=O", "enthalpy_of_homolysis_kcal_per_mol": 99.0}
{"bond": "C-N", "radicals_formed": "N#Cc1ccc(C[C]=O)cc1 + [NH]CC(N)=O", "enthalpy_of_homolysis_kcal_per_mol": 96.6}
{"bond": "C-N", "radicals_formed": "N#Cc1ccc(CC([NH])=O)cc1 + [CH2]C(N)=O", "enthalpy_of_homolysis_kcal_per_mol": 94.3}
{"bond": "C-H", "radicals_formed": "N#Cc1ccc(CC(=O)N[CH]C(N)=O)cc1 + [H]", "enthalpy_of_homolysis_kcal_per_mol": 84.9}
{"bond": "C-H", "radicals_formed": "N#Cc1ccc([CH]C(=O)NCC(N)=O)cc1 + [H]", "enthalpy_of_homolysis_kcal_per_mol": 84.5}
{"bond": "C-C", "radicals_formed": "[CH2]NC(=O)Cc1ccc(C#N)cc1 + N[C]=O", "enthalpy_of_homolysis_kcal_per_mol": 82.4}
{"bond": "C-C", "radicals_formed": "[CH2]c1ccc(C#N)cc1 + NC(=O)CN[C]=O", "enthalpy_of_homolysis_kcal_per_mol": 75.3}